Enthalpies of isomers, computed (gas phase, 298.15 K, ±0.3 kcal/mol)

C4H6FN3O

isomer	ΔH relative to the lowest isomer listed (kcal/mol)
CCOc1nc(F)n[nH]1	17.4
N#CCNC(=O)[C@H](N)F	4.1
OCCc1nn[nH]c1F	38.8
FCCOc1ncn[nH]1	21.5
CN(C)c1nc(F)no1	36.7
N#CCNC(=O)NCF	0.0
CCOc1nnc(F)[nH]1	27.1
OCCn1ncc(F)n1	35.0
[N-]=[N+]=CCC(=O)NCF	36.7
N#C[C@H](N)C(=O)NCF	6.8
CN(CF)c1ncon1	35.7

C16H21F5O2

isomer	ΔH relative to the lowest isomer listed (kcal/mol)
O=C(C[C@H]1C[C@H](C(F)(F)F)O[C@@H]1C(F)F)[C@@H]1CC[C@@H]2CCC[C@H]21	7.6
O=C(C[C@H]1C[C@H](C(F)(F)F)O[C@H]1C(F)F)[C@H]1CC[C@H]2CCC[C@@H]21	6.5
O=C(C[C@H]1C[C@H](C(F)(F)F)O[C@@H]1C(F)F)[C@H]1CC[C@H]2CCC[C@H]21	0.0
O=C(C[C@H]1C[C@H](C(F)(F)F)O[C@@H]1C(F)F)[C@@H]1CC[C@H]2CCC[C@H]21	0.1

C6H9NO

isomer	ΔH relative to the lowest isomer listed (kcal/mol)
Cc1ccc(CO)[nH]1	0.0
N/C=C/C=C/[C@H]1CO1	44.0
CCc1cc(C)on1	20.5
C1COC(C2CC2)=N1	22.8

C11H8ClF3O2

isomer	ΔH relative to the lowest isomer listed (kcal/mol)
O=C(/C=C/c1ccc(Cl)cc1)OCC(F)(F)F	0.0
O=C(/C=C\c1ccc(Cl)cc1)OCC(F)(F)F	5.0